**Molecules in contact (calculated, gas phase, best geometry found, against the relaxed molecules far apart, ±0.004 eV)**

| pair | interaction energy (eV) | closest contact |
| --- | --- | --- |
| FC(F)F (fluoroform) with N#N (nitrogen) | -0.046 | H···N 2.81 Å |
| COC=O (methyl formate) with [SiH4] | -0.093 | H···H 2.60 Å |
| BrC1C=CC=C1 with S (hydrogen sulfide) | -0.136 | Br···H 2.92 Å |
| OCCC(=S)Br with c1ccoc1 (furan) | -0.154 | H···C 2.43 Å |
| CN(C)C (trimethylamine) with O=C=O (carbon dioxide) | -0.187 | N···C 2.78 Å |
| CP(C)CP with c1ccccc1 (benzene) | -0.221 | H···C 2.83 Å |
| Br (hydrogen bromide) with CC=O (acetaldehyde) | -0.238 | H···O 1.90 Å |
| [C-]#[N+]C[N+](=O)[O-] with C=C (ethylene) | -0.247 | O···H 2.87 Å |
| C=C/C=N/CO with CN (methylamine) | -0.279 | H···N 1.91 Å |
| CC(=O)O (acetic acid) with O=S=O (sulfur dioxide) | -0.300 | H···O 1.97 Å |
| CNC(C)=O (N-methylacetamide) with O=CC=O (glyoxal) | -0.309 | H···O 2.48 Å |
| C[O-] (methoxide) with CN (methylamine) | -0.701 | O···H 1.70 Å |